Computed electron affinities of radicals (gas phase, 298.15 K, from a machine-learned potential, ±0.02 eV)

{"radical": "[CH2]C(=O)CC#CCF", "anion": "[CH2-]C(=O)CC#CCF", "electron_affinity_ev": 2.158}
{"radical": "CC(=O)[CH]C#CCF", "anion": "CC(=O)[CH-]C#CCF", "electron_affinity_ev": 2.352}
{"radical": "[CH2]C(=O)CC#CCN", "anion": "[CH2-]C(=O)CC#CCN", "electron_affinity_ev": 2.043}
{"radical": "CC(=O)[CH]C#CCN", "anion": "CC(=O)[CH-]C#CCN", "electron_affinity_ev": 2.066}
{"radical": "CC(=O)CC#CC[NH]", "anion": "CC(=O)CC#CC[NH-]", "electron_affinity_ev": 1.304}